# Effects of one substituent (calculated, isolated molecules, 298.15 K, from a machine-learned potential, ±0.6 kcal/mol)

## Bond dissociation enthalpy

substituent: molecule | product | bond dissociation enthalpy (kcal/mol)
- acetyl: COC(F)CC(C)=O | CO[CH]CC(C)=O + [F] | 117.2
- dimethylphosphino: COC(F)CP(C)C | CO[CH]CP(C)C + [F] | 117.3
- methoxycarbonyl: COC(=O)CC(F)OC | CO[CH]CC(=O)OC + [F] | 118.1
- 4-methylphenyl: COC(F)Cc1ccc(C)cc1 | CO[CH]Cc1ccc(C)cc1 + [F] | 118.5
- H: COC(C)F | C[CH]OC + [F] | 118.5
- 2-oxopropyl: COC(F)CCC(C)=O | CO[CH]CCC(C)=O + [F] | 118.7
- methyl: CCC(F)OC | CC[CH]OC + [F] | 118.7

## Loss of water

substituent: molecule | product | reaction enthalpy (kcal/mol)
- carbamoyl: N#Cc1ccc(C(N)(O)CC(N)=O)cc1 | N#Cc1ccc(C(N)=CC(N)=O)cc1 + O | 5.5
- vinyl: C=CCC(N)(O)c1ccc(C#N)cc1 | C=CC=C(N)c1ccc(C#N)cc1 + O | 6.3
- dimethylphosphino: CP(C)CC(N)(O)c1ccc(C#N)cc1 | CP(C)C=C(N)c1ccc(C#N)cc1 + O | 8.1
- methylthio: CSCC(N)(O)c1ccc(C#N)cc1 | CSC=C(N)c1ccc(C#N)cc1 + O | 8.8
- tert-butyl: CC(C)(C)CC(N)(O)c1ccc(C#N)cc1 | CC(C)(C)C=C(N)c1ccc(C#N)cc1 + O | 8.9
- cyclopropyl: N#Cc1ccc(C(N)(O)CC2CC2)cc1 | N#Cc1ccc(C(N)=CC2CC2)cc1 + O | 9.1
- H: CC(N)(O)c1ccc(C#N)cc1 | C=C(N)c1ccc(C#N)cc1 + O | 11.3
- methoxymethyl: COCCC(N)(O)c1ccc(C#N)cc1 | COCC=C(N)c1ccc(C#N)cc1 + O | 12.2

## Proton affinity

substituent: molecule | product | proton affinity (kcal/mol)
- formyl: Cc1ccc(-c2cc(C=O)no2)cc1 | Cc1ccc(-c2cc(C=O)[nH+]o2)cc1 | 207.1
- H: Cc1ccc(-c2ccno2)cc1 | Cc1ccc(-c2cc[nH+]o2)cc1 | 213.3
- chloromethyl: Cc1ccc(-c2cc(CCl)no2)cc1 | Cc1ccc(-c2cc(CCl)[nH+]o2)cc1 | 214.2
- hydroxymethyl: Cc1ccc(-c2cc(CO)no2)cc1 | Cc1ccc(-c2cc(CO)[nH+]o2)cc1 | 219.7
- methoxymethyl: COCc1cc(-c2ccc(C)cc2)on1 | COCc1cc(-c2ccc(C)cc2)o[nH+]1 | 220.9
- aminomethyl: Cc1ccc(-c2cc(CN)no2)cc1 | Cc1ccc(-c2cc(CN)[nH+]o2)cc1 | 223.1
- acetamido: CC(=O)Nc1cc(-c2ccc(C)cc2)on1 | CC(=O)Nc1cc(-c2ccc(C)cc2)o[nH+]1 | 223.3